Computed isomers (isolated molecules, 298.15 K):

**C11H17NO3S3 (±1.2 kJ/mol)**

isomer,relative enthalpy (kJ/mol)
C[C@@H](S)[C@H]1NC[C@H](S(=O)(=O)c2ccco2)CCS1,0.0
C[C@@H](S)[C@@H]1NC[C@@H](S(=O)(=O)c2ccco2)CCS1,2.4
C[C@@H](S)[C@@H]1NC[C@H](S(=O)(=O)c2ccco2)CCS1,2.9
C[C@@H](S)[C@H]1NC[C@@H](S(=O)(=O)c2ccco2)CCS1,11.6

**C9H9ClOS (±2 kJ/mol)**

isomer,relative enthalpy (kJ/mol)
CSC(=O)Cc1ccc(Cl)cc1,0.0
CSCC(=O)c1ccc(Cl)cc1,28.0
COC(=S)Cc1ccc(Cl)cc1,61.2
OCCC(=S)c1ccc(Cl)cc1,76.8
O[C@@H](/C=C\S)c1ccc(Cl)cc1,89.3
COc1ccc(C(=S)CCl)cc1,105.9
SCO/C=C\c1ccc(Cl)cc1,111.9
O=C[C@@H](/C=C/c1cccs1)CCl,114.8
CS[C@@H]1O[C@H]1c1ccc(Cl)cc1,136.6
C=C[C@@H](Cl)O/C=C\c1cccs1,181.0
C=CO[C@@H](/C=C\Cl)c1cccs1,199.5
C=C[C@@H](O/C=C\Cl)c1cccs1,209.1

**C14H19N5S2 (±4 kJ/mol)**

isomer,relative enthalpy (kJ/mol)
c1cc2[nH]nnc2c(CCC[C@@]23NCS[C@@H]2CCCS3)n1,0.0
C(=N\C1CCCCCCC1)/c1ccc(Nc2nnns2)s1,122.0

**C11H23N (±0.9 kJ/mol)**

isomer,relative enthalpy (kJ/mol)
CN[C@@H]1CCC[C@H](C(C)(C)C)C1,0.0
CN[C@@H]1CCC[C@@H](C(C)(C)C)C1,2.5

**C9H14O3 (±2 kJ/mol)**

isomer,relative enthalpy (kJ/mol)
O=C(O)[C@@H]1OCC[C@@H]2CCC[C@@H]21,0.0
COC(=O)[C@@]12CCC[C@@H]1CCO2,37.1

**C12H17F2N3 (±1.1 kJ/mol)**

isomer,relative enthalpy (kJ/mol)
C[C@@H]1CCN[C@H]1[C@@H](C)c1ccc(C(F)F)nn1,0.0
C[C@@H]1CCN[C@H]1[C@H](C)c1ccc(C(F)F)nn1,2.3
C[C@@H]1CCN[C@@H]1[C@H](C)c1ccc(C(F)F)nn1,7.5
C[C@@H]1CCN[C@@H]1[C@@H](C)c1ccc(C(F)F)nn1,12.3

**C6H9NOS (±0.8 kJ/mol)**

isomer,relative enthalpy (kJ/mol)
CC#C/C(CSC)=N\O,0.0
CC#C/C(CSC)=N/O,4.6

**C15H14N6O2 (±1.4 kJ/mol)**

isomer,relative enthalpy (kJ/mol)
C[C@@H](CO)c1cnc2nc(/N=C/c3ccncc3O)nnc2c1,0.0
C[C@@H](CO)c1cnc2nc(/N=C\c3ccncc3O)nnc2c1,39.2